Molecules relaxed and distorted: calculated positions (Å); atoms in the order of the SMILES, hydrogens last

C[Si](C)(C)CC#COc1ccccc1

Relaxed:
Positions:
C1 1.872 0.222 -4.322
Si2 1.235 -0.522 -2.732
C3 2.509 -1.662 -1.989
C4 -0.362 -1.434 -3.031
C5 0.901 0.890 -1.517
C6 0.411 0.375 -0.244
C7 0.015 -0.136 0.773
O8 -0.394 -0.723 1.873
C9 -1.069 0.056 2.806
C10 -1.329 1.402 2.615
C11 -2.020 2.091 3.610
C12 -2.439 1.443 4.764
C13 -2.162 0.088 4.931
C14 -1.473 -0.614 3.952
H15 2.800 0.773 -4.158
H16 1.146 0.911 -4.755
H17 2.075 -0.554 -5.061
H18 2.174 -2.039 -1.023
H19 3.459 -1.147 -1.838
H20 2.695 -2.516 -2.641
H21 -0.207 -2.289 -3.690
H22 -0.777 -1.801 -2.092
H23 -1.107 -0.785 -3.496
H24 0.167 1.568 -1.959
H25 1.819 1.465 -1.369
H26 -1.000 1.894 1.712
H27 -2.230 3.143 3.473
H28 -2.976 1.986 5.527
H29 -2.484 -0.426 5.825
H30 -1.248 -1.664 4.058

2.132 eV higher:
Positions:
C1 1.868 0.211 -4.304
Si2 1.168 -0.546 -2.748
C3 2.500 -1.643 -2.016
C4 -0.351 -1.417 -3.037
C5 0.865 0.915 -1.477
C6 0.388 0.343 -0.221
C7 -0.022 -0.065 0.700
O8 -0.406 -0.664 1.870
C9 -1.051 0.051 2.773
C10 -1.308 1.363 2.614
C11 -1.993 2.027 3.612
C12 -2.437 1.440 4.757
C13 -2.207 0.083 4.947
C14 -1.456 -0.544 3.947
H15 2.840 0.703 -4.100
H16 1.062 0.889 -4.710
H17 2.034 -0.533 -5.089
H18 2.120 -2.078 -1.007
H19 3.394 -1.120 -1.859
H20 2.695 -2.511 -2.663
H21 -0.188 -2.232 -3.715
H22 -0.783 -1.799 -1.996
H23 -1.070 -0.737 -3.525
H24 0.176 1.526 -1.956
H25 1.834 1.480 -1.320
H26 -0.951 1.932 1.695
H27 -2.260 3.140 3.445
H28 -2.958 2.011 5.588
H29 -2.456 -0.477 5.759
H30 -1.185 -1.627 4.041

CC(=O)O[C@@H]1CC[C@H]1F

2.115 eV higher:
Positions:
C1 1.196 1.519 2.590
C2 1.247 0.914 1.088
O3 2.056 0.953 0.283
O4 0.122 0.099 0.990
C5 0.034 -0.562 -0.324
C6 -0.382 0.235 -1.526
C7 -1.102 -1.113 -1.967
C8 -1.173 -1.375 -0.489
F9 -1.053 -2.745 -0.160
H10 1.178 0.810 3.154
H11 0.353 2.109 2.605
H12 2.124 2.149 2.567
H13 1.049 -1.124 -0.446
H14 -1.042 1.033 -1.299
H15 0.431 0.519 -2.165
H16 -0.576 -1.651 -2.615
H17 -2.117 -0.876 -2.389
H18 -2.052 -0.984 0.130

Relaxed:
Positions:
C1 1.188 1.530 2.494
C2 1.203 0.887 1.141
O3 2.061 1.017 0.308
O4 0.108 0.118 0.959
C5 0.051 -0.548 -0.294
C6 -0.371 0.235 -1.549
C7 -1.175 -1.022 -1.968
C8 -1.176 -1.418 -0.489
F9 -1.055 -2.752 -0.182
H10 1.207 0.759 3.262
H11 0.270 2.099 2.620
H12 2.050 2.178 2.594
H13 0.968 -1.109 -0.468
H14 -1.026 1.061 -1.283
H15 0.423 0.582 -2.199
H16 -0.561 -1.714 -2.540
H17 -2.136 -0.888 -2.455
H18 -2.033 -1.016 0.051

COP(OC)OC[S@@](C)=O

Relaxed:
Positions:
C1 1.901 1.637 0.050
O2 0.952 0.968 0.895
P3 -0.617 1.129 0.533
O4 -1.187 0.392 1.860
C5 -1.070 1.109 3.088
O6 -0.898 -0.094 -0.500
C7 -0.404 -1.390 -0.255
S8 0.593 -1.979 -1.655
C9 -0.646 -1.674 -2.915
O10 1.675 -0.989 -1.878
H11 1.500 2.593 -0.294
H12 2.785 1.814 0.652
H13 2.139 1.004 -0.800
H14 -1.391 2.145 2.966
H15 -0.040 1.090 3.440
H16 -1.716 0.617 3.807
H17 0.260 -1.418 0.608
H18 -1.226 -2.094 -0.121
H19 -1.509 -2.311 -2.734
H20 -0.917 -0.623 -2.883
H21 -0.185 -1.927 -3.866

2.123 eV higher:
Positions:
C1 1.869 1.617 0.053
O2 0.946 0.917 0.945
P3 -0.693 1.130 0.568
O4 -1.235 0.352 1.847
C5 -0.984 1.111 3.049
O6 -0.881 -0.031 -0.498
C7 -0.490 -1.424 -0.279
S8 0.543 -2.017 -1.648
C9 -0.631 -1.637 -2.964
O10 1.690 -0.999 -1.964
H11 1.470 2.617 -0.232
H12 2.797 1.853 0.723
H13 2.129 1.035 -0.812
H14 -1.343 2.094 2.977
H15 -0.060 1.113 3.434
H16 -1.742 0.668 3.796
H17 0.307 -1.411 0.641
H18 -1.167 -2.028 -0.108
H19 -1.518 -2.349 -2.709
H20 -0.971 -0.594 -2.839
H21 -0.178 -1.885 -3.806

[C-]#[N+]CC1CCC1

1.137 eV higher:
Positions:
C1 -0.954 -2.515 -1.468
N2 -0.571 -1.420 -1.618
C3 -0.101 -0.078 -1.735
C4 0.173 0.539 -0.378
C5 -0.795 0.353 0.691
C6 0.195 0.340 1.754
C7 1.103 -0.183 0.619
H8 -0.855 0.495 -2.273
H9 0.807 -0.095 -2.338
H10 0.523 1.560 -0.545
H11 -1.570 1.399 0.786
H12 -1.534 -0.372 0.624
H13 0.546 1.299 2.131
H14 -0.001 -0.324 2.592
H15 2.155 0.094 0.625
H16 1.010 -1.264 0.515

Relaxed:
Positions:
C1 -0.954 -2.515 -1.468
N2 -0.571 -1.420 -1.618
C3 -0.101 -0.078 -1.735
C4 0.173 0.539 -0.378
C5 -0.924 0.527 0.706
C6 0.195 0.340 1.754
C7 1.103 -0.183 0.619
H8 -0.855 0.495 -2.273
H9 0.807 -0.095 -2.338
H10 0.523 1.560 -0.545
H11 -1.570 1.399 0.786
H12 -1.534 -0.372 0.624
H13 0.546 1.299 2.131
H14 -0.001 -0.324 2.592
H15 2.155 0.094 0.625
H16 1.010 -1.264 0.515

FC(F)C/C=C\S

Relaxed:
Positions:
F1 -2.877 0.060 0.468
C2 -1.756 -0.230 -0.241
F3 -2.060 -0.050 -1.554
C4 -0.637 0.697 0.161
C5 0.617 0.402 -0.601
C6 1.685 -0.215 -0.090
S7 1.781 -0.765 1.577
H8 -1.525 -1.284 -0.093
H9 -0.981 1.716 -0.028
H10 -0.485 0.589 1.235
H11 0.645 0.685 -1.644
H12 2.553 -0.410 -0.702
H13 3.041 -1.196 1.509

2.960 eV higher:
Positions:
F1 -2.804 0.113 0.265
C2 -1.705 -0.133 -0.258
F3 -2.170 -0.046 -1.509
C4 -0.657 0.763 0.193
C5 0.588 0.277 -0.477
C6 1.750 -0.330 -0.106
S7 1.799 -0.689 1.603
H8 -1.462 -1.288 -0.122
H9 -0.873 1.742 -0.045
H10 -0.502 0.571 1.228
H11 0.717 0.567 -1.588
H12 2.475 -0.366 -0.587
H13 2.982 -1.248 1.436

COC[C@H]1C=C[C@H](C(C)C)C=C1

6.927 eV higher:
Positions:
C1 -0.550 -3.579 3.426
O2 0.006 -2.259 2.712
C3 -0.842 -1.680 1.880
C4 -0.407 -0.426 1.403
C5 0.881 -1.070 0.356
C6 0.964 -0.465 -0.712
C7 -0.016 0.290 -1.471
C8 0.816 1.535 -1.985
C9 1.526 2.492 -1.011
C10 -0.145 2.394 -3.075
C11 -1.029 0.810 -0.619
C12 -1.055 0.443 0.691
H13 -0.899 -4.346 2.523
H14 -1.423 -3.215 3.879
H15 0.068 -4.116 4.082
H16 -1.256 -2.346 1.191
H17 -1.710 -1.363 2.550
H18 0.221 0.183 2.173
H19 1.589 -1.597 0.872
H20 1.846 -0.933 -1.442
H21 -0.207 -0.173 -2.339
H22 1.675 1.134 -2.724
H23 2.148 3.196 -1.475
H24 2.164 1.936 -0.351
H25 0.612 3.064 -0.608
H26 0.634 3.117 -3.595
H27 -0.529 1.816 -3.792
H28 -0.940 2.830 -2.516
H29 -1.803 1.533 -1.192
H30 -2.126 0.796 1.224

Relaxed:
Positions:
C1 -0.652 -3.520 3.317
O2 -0.052 -2.358 2.793
C3 -0.943 -1.649 1.963
C4 -0.208 -0.460 1.354
C5 0.906 -0.922 0.464
C6 1.023 -0.566 -0.815
C7 0.089 0.365 -1.529
C8 0.857 1.574 -2.116
C9 1.458 2.451 -1.026
C10 -0.018 2.396 -3.053
C11 -1.054 0.777 -0.650
C12 -1.179 0.422 0.629
H13 -0.944 -4.206 2.516
H14 -1.539 -3.275 3.907
H15 0.080 -4.006 3.955
H16 -1.318 -2.300 1.161
H17 -1.805 -1.300 2.546
H18 0.219 0.094 2.199
H19 1.627 -1.596 0.907
H20 1.856 -0.948 -1.397
H21 -0.327 -0.169 -2.394
H22 1.677 1.151 -2.706
H23 2.053 3.253 -1.464
H24 2.098 1.875 -0.359
H25 0.671 2.907 -0.423
H26 0.571 3.164 -3.554
H27 -0.478 1.770 -3.819
H28 -0.815 2.901 -2.506
H29 -1.816 1.407 -1.092
H30 -2.036 0.771 1.196